Isomers, computed (isolated molecules, 298.15 K, ±0.19 kcal/mol)

C7H11NO

isomer                   enthalpy above the lowest of these (kcal/mol)
N[C@@H]1CCC=C[C@@H]1C=O  1.3
N[C@@H]1CCC=C[C@H]1C=O   0.0

C7H7NO3

isomer                          enthalpy above the lowest of these (kcal/mol)
CC(=O)[C@@H]1C(=O)OC[C@H]1C#N   0.0
CC(=O)[C@@H]1C(=O)OC[C@@H]1C#N  1.9

C4H8N2O3

isomer           enthalpy above the lowest of these (kcal/mol)
CO/C=N\OC(=O)CN  3.4
CO/C=N/OC(=O)CN  0.0